Bond dissociation enthalpies (computed, isolated molecules, 298.15 K, ±0.02 eV):

NC(F)C(=O)OCCO

| bond | radicals formed | bond dissociation enthalpy (eV) |
| --- | --- | --- |
| C-H | N[C](F)C(=O)OCCO + hydrogen atom, [H] | 3.797 |
| C-C | [CH2]OC(=O)C(N)F + [CH2]O | 3.804 |
| C-N | amino radical, [NH2] + O=C([CH]F)OCCO | 3.841 |
| C-C | N[CH]F + O=[C]OCCO | 3.899 |
| C-H | NC(F)C(=O)OC[CH]O + hydrogen atom, [H] | 3.966 |
| C-O | NC(F)C([O])=O + [CH2]CO | 4.034 |
| C-O | [CH2]COC(=O)C(N)F + hydroxyl radical, [OH] | 4.141 |
| C-F | N[CH]C(=O)OCCO + fluorine atom, [F] | 4.234 |
| C-H | NC(F)C(=O)O[CH]CO + hydrogen atom, [H] | 4.320 |
| C-O | NC(F)[C]=O + [O]CCO | 4.352 |
| N-H | [NH]C(F)C(=O)OCCO + hydrogen atom, [H] | 4.623 |
| O-H | NC(F)C(=O)OCC[O] + hydrogen atom, [H] | 4.634 |

NC(F)C(=O)OCS

| bond | radicals formed | bond dissociation enthalpy (eV) |
| --- | --- | --- |
| C-S | [CH2]OC(=O)C(N)F + sulfanyl radical, [SH] | 3.240 |
| C-O | NC(F)C([O])=O + [CH2]S | 3.711 |
| C-H | N[C](F)C(=O)OCS + hydrogen atom, [H] | 3.802 |
| S-H | NC(F)C(=O)OC[S] + hydrogen atom, [H] | 3.812 |
| C-N | amino radical, [NH2] + O=C([CH]F)OCS | 3.848 |
| C-C | N[CH]F + O=[C]OCS | 3.915 |
| C-F | N[CH]C(=O)OCS + fluorine atom, [F] | 4.203 |
| C-H | NC(F)C(=O)O[CH]S + hydrogen atom, [H] | 4.217 |
| C-O | NC(F)[C]=O + [O]CS | 4.319 |
| N-H | [NH]C(F)C(=O)OCS + hydrogen atom, [H] | 4.696 |

NC(F)C(=O)OC[N+](=O)[O-]

| bond | radicals formed | bond dissociation enthalpy (eV) |
| --- | --- | --- |
| C-N | [CH2]OC(=O)C(N)F + O=[N+][O-] | 2.512 |
| C-H | N[C](F)C(=O)OC[N+](=O)[O-] + hydrogen atom, [H] | 3.741 |
| C-N | amino radical, [NH2] + O=C([CH]F)OC[N+](=O)[O-] | 3.820 |
| C-O | NC(F)C([O])=O + [CH2][N+](=O)[O-] | 3.852 |
| C-C | N[CH]F + O=[C]OC[N+](=O)[O-] | 3.995 |
| C-F | N[CH]C(=O)OC[N+](=O)[O-] + fluorine atom, [F] | 4.120 |
| C-O | NC(F)[C]=O + [O]C[N+](=O)[O-] | 4.257 |
| C-H | NC(F)C(=O)O[CH][N+](=O)[O-] + hydrogen atom, [H] | 4.285 |
| N-H | [NH]C(F)C(=O)OC[N+](=O)[O-] + hydrogen atom, [H] | 4.616 |